Computed tautomeric equilibria (gas phase, 298.15 K, machine-learned potential, ±3 kJ/mol)

tautomer A: tautomer B | ΔH (A to B) (kJ/mol) | ΔG (A to B) (kJ/mol) | B at equilibrium (%)
- CC(=O)Nc1cccc(NCC=O)c1: CC(O)=Nc1cccc(NCC=O)c1 | 46.2 | 47.8 | <1
- CC(=O)Nc1cccc(NCC=O)c1: CC(=O)Nc1cccc(N=CCO)c1 | 22.2 | 22.8 | <1
- CC(=O)Nc1cccc(NCC=O)c1: CC(=O)Nc1cccc(NC=CO)c1 | 28.9 | 24.6 | <1
- CC(=O)Nc1cccc(NCC=O)c1: C=C(O)Nc1cccc(N=CCO)c1 | 123.2 | 126.4 | <1
- CC(=O)Nc1cccc(NCCN)c1: CC(O)=Nc1cccc(NCCN)c1 | 43.9 | 46.1 | <1
- CC(=O)Nc1cccc(NCCN)c1: C=C(O)Nc1cccc(NCCN)c1 | 102.7 | 105.6 | <1